**Computed geometry (isolated molecules, Å, at the energy minimum)**

14
C3H7FO3
O 0.21 1.20 -1.19
H 1.47 -1.02 -1.03
O 0.88 0.01 0.68
C -1.38 -0.16 -0.23
C 1.29 -1.19 0.03
O -0.45 1.76 0.88
F -1.75 -0.79 0.94
H 0.80 1.95 -1.02
H 2.22 -1.48 0.51
H -1.17 -0.92 -0.99
H -2.19 0.48 -0.56
H -0.33 1.45 1.78
C -0.15 0.70 0.04
H 0.56 -1.98 0.16
SMILES: COC(O)(O)CF

34
C10H17BFNO3S
H 0.39 0.23 -2.39
C -1.13 1.73 -0.19
H 3.03 0.78 0.21
H 1.86 -0.36 2.17
S 0.61 1.55 -2.52
C 0.95 -2.74 -0.03
C 1.90 -0.80 1.17
H 0.76 -3.76 -2.80
O -3.43 0.74 -0.25
H -1.73 1.58 -2.78
H -0.49 -0.77 -0.75
C 2.06 0.31 0.13
H 0.29 -2.06 1.84
O 1.11 -3.87 -1.91
H -0.26 0.20 2.87
C -0.83 0.86 2.22
F -0.62 2.16 2.68
H -1.50 -1.14 0.61
C 0.95 1.33 0.36
C -0.43 0.73 0.77
O -2.54 1.29 -2.34
H 1.55 -3.56 0.35
B -2.40 1.24 -1.00
H 2.76 -1.47 1.16
H -4.16 0.47 -0.80
H -1.89 0.64 2.33
H 0.47 3.13 -0.86
C 0.25 2.07 -0.82
C -0.53 -0.73 0.34
H -1.45 2.60 0.39
H 2.00 -0.12 -0.87
C 0.61 -1.61 0.89
N 0.60 -2.73 -1.25
H 1.26 2.07 1.09
SMILES: O/N=C/[C@H]1CC[C@H]2[C@@H](S)[C@@H](B(O)O)[C@@]2(CF)C1

44
C13H20N6O5
C 0.22 1.83 -3.44
N 0.47 1.62 -2.14
C 1.23 1.23 0.70
O 1.64 1.31 1.85
H -0.63 1.01 -5.06
H -0.58 -1.33 3.96
C 0.83 2.90 -4.12
H -1.91 -0.17 1.52
H 0.19 0.31 -0.76
N 0.47 0.24 0.21
H 1.52 -1.25 2.58
C 1.29 2.46 -1.52
H 2.52 4.25 -1.67
N 1.64 3.75 -3.47
N -0.70 1.04 -4.05
H -2.50 -0.05 4.11
H -0.22 -4.66 2.72
N -2.58 -1.03 3.86
H 0.59 -3.52 0.75
C -1.41 -2.87 2.74
O -0.00 2.42 -6.29
H -1.86 -2.96 1.75
H 2.08 -1.53 0.95
C 1.23 -1.67 1.62
H 1.78 4.59 -5.29
C -0.99 -0.42 2.05
O -3.64 -1.01 2.88
C 0.66 3.13 -5.57
H -0.61 0.50 2.51
N 1.58 2.26 -0.20
C -1.34 -1.41 3.17
H 2.18 2.93 0.25
C 0.04 -0.89 1.03
H 1.88 -3.69 1.91
H -1.78 -0.17 -3.11
H -0.45 -1.56 0.32
C 1.87 3.56 -2.19
H -2.09 -3.37 3.43
H -4.28 -1.62 3.26
O -0.89 -0.22 -3.48
C 0.94 -3.17 1.72
O 1.31 4.20 -6.05
C -0.06 -3.58 2.79
H 0.38 -3.40 3.78
SMILES: O=C(Nc1cnc(C(=O)O)c(NO)n1)N[C@H]1CCCC[C@H](NO)C1